# Calculated bond dissociation enthalpies of CCN1CCC(Cc2ccccc2)CC1=O (isolated molecules, 298.15 K, machine-learned potential, ±0.03 eV)

bond: radicals formed | bond dissociation enthalpy (eV)
C-H: CCN1CCC(Cc2cc[c]cc2)CC1=O + hydrogen atom, [H] | 4.897
C-H: CCN1CCC(Cc2[c]cccc2)CC1=O + hydrogen atom, [H] | 4.879
C-H: CCN1CCC(Cc2c[c]ccc2)CC1=O + hydrogen atom, [H] | 4.879
C-C: [CH2]C1CCN(CC)C(=O)C1 + phenyl radical, [c]1ccccc1 | 4.501
C-H: [CH2]CN1CCC(Cc2ccccc2)CC1=O + hydrogen atom, [H] | 4.425
C-H: CCN1C[CH]C(Cc2ccccc2)CC1=O + hydrogen atom, [H] | 4.333
C-H: CCN1CC[C](Cc2ccccc2)CC1=O + hydrogen atom, [H] | 4.194
C-H: CCN1CCC(Cc2ccccc2)[CH]C1=O + hydrogen atom, [H] | 4.091
C-H: C[CH]N1CCC(Cc2ccccc2)CC1=O + hydrogen atom, [H] | 4.085
C-N: ethyl radical, [CH2]C + O=C1CC(Cc2ccccc2)CC[N]1 | 4.025
C-H: CCN1[CH]CC(Cc2ccccc2)CC1=O + hydrogen atom, [H] | 3.921
C-H: CCN1CCC([CH]c2ccccc2)CC1=O + hydrogen atom, [H] | 3.856
C-C: methyl radical, [CH3] + [CH2]N1CCC(Cc2ccccc2)CC1=O | 3.609
C-C: CCN1CC[CH]CC1=O + benzyl radical, [CH2]c1ccccc1 | 3.370